**Reaction thermochemistry (computed, gas phase, 298.15 K, ±3 kJ/mol)**

{"reaction": "Clc1cnc(Cc2ccccc2)c(Cl)c1 + Cl = Clc1cccnc1Cc1ccccc1 + ClCl", "type": "reverse of the chlorination of the aromatic ring", "delta_h_kj_per_mol": 116.7}
{"reaction": "Cc1ccccc1 + Cc1ncccc1Cl = Clc1cccnc1Cc1ccccc1 + C", "type": "reverse of the exchange of groups with methane", "delta_h_kj_per_mol": -10.0}
{"reaction": "O=[N+]([O-])c1cnc(Cl)c(Cl)c1 + O = Clc1cccnc1Cl + O[N+](=O)[O-]", "type": "reverse of the nitration of the aromatic ring with nitric acid", "delta_h_kj_per_mol": 109.1}
{"reaction": "Clc1ccc(Cl)c(Cl)n1 + Cl = Clc1cccnc1Cl + ClCl", "type": "reverse of the chlorination of the aromatic ring", "delta_h_kj_per_mol": 122.5}
{"reaction": "Cc1ncccc1C(F)(F)F + FC(F)F = FC(F)(F)c1cccnc1C(F)(F)F + C", "type": "reverse of the exchange of groups with methane", "delta_h_kj_per_mol": 15.1}
{"reaction": "FC(F)(F)c1ccc(Cl)nc1C(F)(F)F + Cl = FC(F)(F)c1cccnc1C(F)(F)F + ClCl", "type": "reverse of the chlorination of the aromatic ring", "delta_h_kj_per_mol": 122.5}
{"reaction": "Cc1cccnc1C1CC1 + FC(F)F = FC(F)(F)c1cccnc1C1CC1 + C", "type": "reverse of the exchange of groups with methane", "delta_h_kj_per_mol": -16.7}
{"reaction": "FC(F)(F)c1c(Cl)ccnc1C1CC1 + Cl = FC(F)(F)c1cccnc1C1CC1 + ClCl", "type": "reverse of the chlorination of the aromatic ring", "delta_h_kj_per_mol": 92.9}
{"reaction": "Cc1ncccc1-c1ccccc1 + FC(F)F = FC(F)(F)c1ncccc1-c1ccccc1 + C", "type": "reverse of the exchange of groups with methane", "delta_h_kj_per_mol": -1.6}
{"reaction": "O=[N+]([O-])c1ccc(-c2cccnc2C(F)(F)F)cc1 + O = FC(F)(F)c1ncccc1-c1ccccc1 + O[N+](=O)[O-]", "type": "reverse of the nitration of the aromatic ring with nitric acid", "delta_h_kj_per_mol": 124.9}
{"reaction": "O=[N+]([O-])c1cnc(C(F)(F)F)c(S)c1 + O = FC(F)(F)c1ncccc1S + O[N+](=O)[O-]", "type": "reverse of the nitration of the aromatic ring with nitric acid", "delta_h_kj_per_mol": 108.4}
{"reaction": "FC(F)(F)c1nc(Cl)ccc1S + Cl = FC(F)(F)c1ncccc1S + ClCl", "type": "reverse of the chlorination of the aromatic ring", "delta_h_kj_per_mol": 123.3}
{"reaction": "O=[N+]([O-])c1cnc(Br)c(F)c1 + O = Fc1cccnc1Br + O[N+](=O)[O-]", "type": "reverse of the nitration of the aromatic ring with nitric acid", "delta_h_kj_per_mol": 108.7}
{"reaction": "Fc1cc(Cl)cnc1Br + Cl = Fc1cccnc1Br + ClCl", "type": "reverse of the chlorination of the aromatic ring", "delta_h_kj_per_mol": 113.8}
{"reaction": "Fc1c(Cl)ccnc1C1CC1 + Cl = Fc1cccnc1C1CC1 + ClCl", "type": "reverse of the chlorination of the aromatic ring", "delta_h_kj_per_mol": 112.3}
{"reaction": "CC(C)c1ncccc1F = Fc1cccnc1C1CC1 + [H][H]", "type": "reverse of the opening of the three-membered ring with hydrogen", "delta_h_kj_per_mol": 148.5}
{"reaction": "Fc1ccc(Cl)nc1Cl + Cl = Fc1cccnc1Cl + ClCl", "type": "reverse of the chlorination of the aromatic ring", "delta_h_kj_per_mol": 121.1}
{"reaction": "Fc1cc(Cl)cnc1Cl + Cl = Fc1cccnc1Cl + ClCl", "type": "reverse of the chlorination of the aromatic ring", "delta_h_kj_per_mol": 113.6}
{"reaction": "O=[N+]([O-])c1ccccc1-c1cccnc1F + O = Fc1ncccc1-c1ccccc1 + O[N+](=O)[O-]", "type": "reverse of the nitration of the aromatic ring with nitric acid", "delta_h_kj_per_mol": 111.0}
{"reaction": "Fc1ncccc1-c1cccc(Cl)c1 + Cl = Fc1ncccc1-c1ccccc1 + ClCl", "type": "reverse of the chlorination of the aromatic ring", "delta_h_kj_per_mol": 122.2}
{"reaction": "Fc1nccc(Cl)c1C(F)(F)F + Cl = Fc1ncccc1C(F)(F)F + ClCl", "type": "reverse of the chlorination of the aromatic ring", "delta_h_kj_per_mol": 96.3}
{"reaction": "O=[N+]([O-])c1ccc(C(F)(F)F)c(F)n1 + O = Fc1ncccc1C(F)(F)F + O[N+](=O)[O-]", "type": "reverse of the nitration of the aromatic ring with nitric acid", "delta_h_kj_per_mol": 105.3}
{"reaction": "N#Cc1cccnc1-c1ccc(Cl)cc1 + Cl = N#Cc1cccnc1-c1ccccc1 + ClCl", "type": "reverse of the chlorination of the aromatic ring", "delta_h_kj_per_mol": 122.7}
{"reaction": "C#N + Cc1cccnc1-c1ccccc1 = N#Cc1cccnc1-c1ccccc1 + C", "type": "reverse of the exchange of groups with methane", "delta_h_kj_per_mol": -35.1}